Isomers, computed (isolated molecules, 298.15 K)

C9H14O2 (±0.9 kJ/mol):

isomer	enthalpy above the lowest of these (kJ/mol)
C=C[C@H]1CCC[C@@H](C(=O)O)C1	0
C=C[C@H]1CCC[C@H](C(=O)O)C1	2

C6H10F3NO3 (±1 kJ/mol):

isomer	enthalpy above the lowest of these (kJ/mol)
CO/C(CCO)=N/COC(F)(F)F	0
CO/C(CCO)=N\COC(F)(F)F	1

C10H12OS (±0.9 kJ/mol):

isomer	enthalpy above the lowest of these (kJ/mol)
C#CC[C@H](C=C)S/C=C/C(C)=O	0
C#CC[C@H](C=C)S/C=C\C(C)=O	7

C13H13ClSi (±3 kJ/mol):

isomer	enthalpy above the lowest of these (kJ/mol)
Clc1ccc([SiH2]Cc2ccccc2)cc1	0
Clc1ccc(C[SiH2]c2ccccc2)cc1	1
[SiH3]Cc1cccc(-c2ccc(Cl)cc2)c1	14

C8H11NO3 (±0.9 kJ/mol):

isomer	enthalpy above the lowest of these (kJ/mol)
C=C[C@H]1CCC(=O)[C@H]([N+](=O)[O-])C1	0
C=C[C@H]1CCC(=O)[C@@H]([N+](=O)[O-])C1	0

C7H7F3O (±0.9 kJ/mol):

isomer	enthalpy above the lowest of these (kJ/mol)
C#C[C@H]1CC[C@@H]1OC(F)(F)F	0
C#C[C@H]1CC[C@H]1OC(F)(F)F	6

C4H12N2O2S2 (±1.9 kJ/mol):

isomer	enthalpy above the lowest of these (kJ/mol)
CSCS(=O)(=O)NCCN	0
CSCNS(=O)(=O)CCN	0
CN(C)CNS(=O)(=O)CS	27
CN(C)CS(=O)(=O)NCS	43

C9H11NO3 (±1 kJ/mol):

isomer	enthalpy above the lowest of these (kJ/mol)
Nc1ccc([C@H](O)[C@H](O)C=O)cc1	0
Nc1ccc([C@H](O)[C@@H](O)C=O)cc1	1